**Enthalpies of isomers, computed (isolated molecules, 298.15 K)**

C6H8O5S (±0.9 kJ/mol):

isomer	enthalpy above the lowest of these (kJ/mol)
CS(=O)(=O)C(=O)/C=C/[C@H](O)C=O	0.0
CS(=O)(=O)C(=O)/C=C\[C@H](O)C=O	5.9

C17H19N3O (±1.3 kJ/mol):

isomer	enthalpy above the lowest of these (kJ/mol)
C[C@H](c1cccc(/N=C/[C@@H]2CCCO2)c1)c1ncccn1	0.0
C[C@H](c1cccc(/N=C/[C@H]2CCCO2)c1)c1ncccn1	0.8
C[C@H](c1cccc(/N=C\[C@H]2CCCO2)c1)c1ncccn1	2.8
C[C@H](c1cccc(/N=C\[C@@H]2CCCO2)c1)c1ncccn1	4.3

C15H18O3 (±1.2 kJ/mol):

isomer	enthalpy above the lowest of these (kJ/mol)
C=C[C@H](OC/C=C/CC(C)=O)Oc1ccccc1	0.0
C=C[C@H](OC/C=C\CC(C)=O)Oc1ccccc1	7.6

C16H23N4P (±4 kJ/mol):

isomer	enthalpy above the lowest of these (kJ/mol)
CCN1CCc2c(NP(C)C)c(N)c3cccnc3c2C1	0.0
C[P@](CC(C)(C)C)N(Cc1ccccn1)c1ccnnc1	135.5

C11H12ClNO (±3 kJ/mol):

isomer	enthalpy above the lowest of these (kJ/mol)
C=CCC(=N)OCc1ccc(Cl)cc1	0.0
C=C(C)C[C@H](N=O)c1ccc(Cl)cc1	173.5

C8H13O2P (±2 kJ/mol):

isomer	enthalpy above the lowest of these (kJ/mol)
CC(=O)/C=C/[C@H](C=O)P(C)C	0.0
C=C/C=C/C(=O)OCP(C)C	8.4
C=CCC(=O)C(=O)CP(C)C	10.5
C=C[C@H](C=O)O/C=C/P(C)C	111.3
CP(C)/C=C\[C@H](C=O)[C@H]1CO1	140.8

C8H12F2O (±0.9 kJ/mol):

isomer	enthalpy above the lowest of these (kJ/mol)
CO[C@H]1CCC=C[C@@H]1C(F)F	0.0
CO[C@H]1CCC=C[C@H]1C(F)F	1.2

C5H8N2O3 (±0.8 kJ/mol):

isomer	enthalpy above the lowest of these (kJ/mol)
NCC(=O)/N=C/CC(=O)O	0.0
NCC(=O)/N=C\CC(=O)O	2.5